**Calculated geometry (gas phase, Å, at the energy minimum)**

25
C7H9BrClN3O3S
H 2.9199 -0.2605 1.4690
Br 0.9859 -3.9004 -0.3511
C 0.6336 -2.0989 -0.9683
H 3.2720 1.0675 0.3516
C -0.6240 0.5392 -0.5835
N 1.2552 0.9381 0.8634
C 0.8226 0.1872 -0.2429
O -1.4033 0.3347 0.5751
N 2.1042 -1.5547 -3.0792
C 1.4722 -1.8495 -2.1551
Cl -2.8026 0.1624 -2.1613
O -2.7704 0.1465 2.6923
H -0.6318 1.5930 -0.8739
C -2.2892 1.3068 0.8820
O 0.9518 -1.2384 0.0612
H -2.3879 2.1474 0.2101
C 2.6636 0.7662 1.2031
H -0.5293 -0.0710 -2.6401
H -3.3848 0.2634 3.4198
H 2.9034 1.4202 2.0369
C -1.1357 -0.2833 -1.7595
H 1.4619 0.3997 -1.1057
S -1.1261 -2.0620 -1.4228
H 0.6520 0.7538 1.6545
N -3.0132 1.2925 1.9245

Structure: CN[C@H]1O[C@](Br)(C#N)S[C@@H](Cl)[C@H]1O/C=N\O